## Conformers (computed, isolated molecules, atoms numbered as in the SMILES, hydrogens last, from a machine-learned potential, ±0.4 kJ/mol)

### CC(=O)C[C@@H]1COC(=O)[C@H]1[S@@](C)=O

conformer: shape | ΔE (kJ/mol)
1: C1-C2-C4-C5 179°; C2-C4-C5-C6 -179°; C8-C10-S11-C12 -61° | 0.0
2: C1-C2-C4-C5 -173°; C2-C4-C5-C6 -65°; C8-C10-S11-C12 48° | 0.9
3: C1-C2-C4-C5 178°; C2-C4-C5-C6 -70°; C8-C10-S11-C12 -59° | 1.9
4: C1-C2-C4-C5 -149°; C2-C4-C5-C6 -152°; C8-C10-S11-C12 66° | 3.9

### CC(=O)C[C@@H]1COC(=O)[C@H]1[S@](C)=O

1: C1-C2-C4-C5 -172°; C2-C4-C5-C6 -66°; C8-C10-S11-C12 -75° | 0.0
2: C1-C2-C4-C5 165°; C2-C4-C5-C6 68°; C8-C10-S11-C12 -76° | 1.2
3: C1-C2-C4-C5 176°; C2-C4-C5-C6 63°; C8-C10-S11-C12 -77° | 1.3
4: C1-C2-C4-C5 -177°; C2-C4-C5-C6 -70°; C8-C10-S11-C12 -76° | 5.4

### CC(=O)C[C@@H]1COC(=O)[C@@H]1[N+](=O)[O-]

1: C1-C2-C4-C5 -163°; C2-C4-C5-C6 -176°; C8-C10-N11-O12 151° | 0.0
2: C1-C2-C4-C5 178°; C2-C4-C5-C6 -66°; C8-C10-N11-O12 140° | 2.2
3: C1-C2-C4-C5 -164°; C2-C4-C5-C6 -173°; C8-C10-N11-O12 125° | 9.5
4: C1-C2-C4-C5 179°; C2-C4-C5-C6 -71°; C8-C10-N11-O12 -41° | 9.6

### CC(=O)C[C@@H]1COC(=O)[C@H]1[N+](=O)[O-]

1: C1-C2-C4-C5 -175°; C2-C4-C5-C6 -65°; C8-C10-N11-O12 66° | 0.0
2: C1-C2-C4-C5 179°; C2-C4-C5-C6 -71°; C8-C10-N11-O12 -128° | 1.0
3: C1-C2-C4-C5 178°; C2-C4-C5-C6 63°; C8-C10-N11-O12 66° | 1.1
4: C1-C2-C4-C5 179°; C2-C4-C5-C6 -176°; C8-C10-N11-O12 -105° | 2.8
5: C1-C2-C4-C5 -174°; C2-C4-C5-C6 61°; C8-C10-N11-O12 65° | 5.1

### CC(=O)C[C@@H]1COC(=O)[C@@H]1c1ccc(Cl)cc1

1: C1-C2-C4-C5 -168°; C2-C4-C5-C6 -178°; C8-C10-C11-C12 -36° | 0.0
2: C1-C2-C4-C5 -171°; C2-C4-C5-C6 -178°; C8-C10-C11-C12 -35° | 0.0
3: C1-C2-C4-C5 178°; C2-C4-C5-C6 -71°; C8-C10-C11-C12 -21° | 1.8
4: C1-C2-C4-C5 -147°; C2-C4-C5-C6 -160°; C8-C10-C11-C12 -18° | 1.9

### CC(=O)C[C@@H]1COC(=O)[C@H]1c1ccc(Cl)cc1

1: C1-C2-C4-C5 -177°; C2-C4-C5-C6 -68°; C8-C10-C11-C12 48° | 0.0
2: C1-C2-C4-C5 -176°; C2-C4-C5-C6 -178°; C8-C10-C11-C12 -172° | 0.5
3: C1-C2-C4-C5 179°; C2-C4-C5-C6 -67°; C8-C10-C11-C12 114° | 3.2
4: C1-C2-C4-C5 173°; C2-C4-C5-C6 64°; C8-C10-C11-C12 42° | 3.9
5: C1-C2-C4-C5 176°; C2-C4-C5-C6 63°; C8-C10-C11-C12 44° | 4.0